# Conformers of CC(=O)ON[C@H]1C[C@@H]2S[C@H](NN)CC[C@H]12, computed (gas phase, atoms numbered as in the SMILES, hydrogens last, ±0.4 kJ/mol)

conformer: shape | relative energy (kJ/mol)
1: C1-C2-O4-N5 -178°; C2-O4-N5-C6 -112°; O4-N5-C6-C7 66°; S9-C10-N11-N12 60°; C10-N11-N12-H26 86°; hydrogen bond N5-H···O3 2.00 Å | 0.00
2: C1-C2-O4-N5 -177°; C2-O4-N5-C6 -100°; O4-N5-C6-C7 -174°; S9-C10-N11-N12 161°; C10-N11-N12-H26 83°; hydrogen bond N5-H···O3 2.04 Å | 1.32
3: C1-C2-O4-N5 -179°; C2-O4-N5-C6 -107°; O4-N5-C6-C7 69°; S9-C10-N11-N12 54°; C10-N11-N12-H26 78°; hydrogen bond N5-H···O3 2.02 Å | 2.45
4: C1-C2-O4-N5 -179°; C2-O4-N5-C6 103°; O4-N5-C6-C7 -177°; S9-C10-N11-N12 167°; C10-N11-N12-H26 -32°; C7 on C8 axial; N11 on C10 equatorial; C6 on C15 axial; hydrogen bond N5-H···O3 2.04 Å | 2.97
5: C1-C2-O4-N5 178°; C2-O4-N5-C6 -95°; O4-N5-C6-C7 -176°; S9-C10-N11-N12 55°; C10-N11-N12-H26 -40°; hydrogen bond N5-H···O3 2.06 Å | 2.98